Enthalpies of homolysis (computed, isolated molecules, 298.15 K, from a machine-learned potential, ±0.4 kcal/mol)

C#CCNC(=O)O

bond,radicals formed,enthalpy of homolysis (kcal/mol)
C-H,C#C[CH]NC(=O)O + [H],82.4
C-N,C#C[CH2] + [NH]C(=O)O,83.1
C-N,C#CC[NH] + O=[C]O,101.0
C-O,C#CCN[C]=O + [OH],109.1
N-H,C#CC[N]C(=O)O + [H],109.5
O-H,C#CCNC([O])=O + [H],110.7
C-C,[C]#C + [CH2]NC(=O)O,116.3
C-H,[C]#CCNC(=O)O + [H],133.8

CN=C=O

bond,radicals formed,enthalpy of homolysis (kcal/mol)
C-N,[CH3] + [N]=C=O,90.5
C-H,[CH2]N=C=O + [H],94.3